## Calculated proton affinities (gas phase, 298.15 K, ±0.019 eV)

### COCC1CCO1

ion formed	atom	proton affinity (eV)
COCC1CC[OH+]1	O	8.976
C[OH+]CC1CCO1	O	8.836

### Fc1nc[nH]n1

ion formed	atom	proton affinity (eV)
Fc1n[nH]c[nH+]1	N	8.773
Fc1nc[nH][nH+]1	N	8.402